Deprotonation enthalpies of C=Cc1cccc(CCC=O)c1, calculated (isolated molecules, 298.15 K, from a machine-learned potential, ±0.5 kcal/mol)

| ion formed | atom | deprotonation enthalpy (kcal/mol) |
| --- | --- | --- |
| C=Cc1cccc(C[CH-]C=O)c1 | C | 356.7 |